Reaction energies, computed (isolated molecules, 298.15 K, machine-learned potential, ±3 kJ/mol):

reaction: type; heat of reaction (kJ/mol)
- NCc1ccccc1C1CC1 + [H][H] → CC(C)c1ccccc1CN: opening of the three-membered ring with hydrogen; -152.8
- NCc1ccccc1C1CC1 + ClCl → NCc1c(Cl)cccc1C1CC1 + Cl: chlorination of the aromatic ring; -125.2
- NCc1ccccc1Cc1ccccc1 + C → CN + Cc1ccccc1Cc1ccccc1: exchange of groups with methane; 16.8
- NCc1ccccc1Cc1ccccc1 + ClCl → NCc1ccccc1C(Cl)c1ccccc1 + Cl: chlorination of a saturated carbon; -119.3
- NCc1ccccc1F + C → CN + Cc1ccccc1F: exchange of groups with methane; 16.3
- NCc1ccccc1F + O[N+](=O)[O-] → NCc1c(F)cccc1[N+](=O)[O-] + O: nitration of the aromatic ring with nitric acid; -113.7
- NCc1ccccc1[N+](=O)[O-] + 3 [H][H] → NCc1ccccc1N + 2 O: reduction of the nitro group with hydrogen; -476.5
- NCc1ccccc1[N+](=O)[O-] + C → CN + Cc1ccccc1[N+](=O)[O-]: exchange of groups with methane; 17.8
- Nc1ccccc1C=O + ClCl → Nc1cc(Cl)ccc1C=O + Cl: chlorination of the aromatic ring; -124.0
- Nc1ccccc1C=O + C → C=O + Cc1ccccc1N: exchange of groups with methane; 70.8
- Nc1ccccc1Cl + ClCl → Nc1ccc(Cl)cc1Cl + Cl: chlorination of the aromatic ring; -119.0
- Nc1ccccc1Cl + O[N+](=O)[O-] → Nc1cccc([N+](=O)[O-])c1Cl + O: nitration of the aromatic ring with nitric acid; -99.4